Heats of reaction, computed (isolated molecules, 298.15 K, ±2 kJ/mol)

reaction: heat of reaction (kJ/mol) | Gibbs energy of reaction (kJ/mol)
- ClC1=CC2CCC1C2 + hydrogen, [H][H] -> ClC1CC2CCC1C2: -141 | -104
- NC1=CC2CCC1C2 + hydrogen bromide, Br -> NC1(Br)CC2CCC1C2: -92 | -45
- OC1=CC2CCC1C2 + bromine, BrBr -> OC1(Br)C2CCC(C2)C1Br: -142 | -93
- OCC1=CC2CCC1C2 + hydrogen, [H][H] -> OCC1CC2CCC1C2: -130 | -92